# Bonds broken and formed (calculated, gas phase, 298.15 K, bond dissociation enthalpies in kJ/mol, ±2 kJ/mol)

CS(=O)(=O)c1ccnc(CN)n1 + O → CS(=O)(=O)O + NCc1ncccn1
Broken: S-C in CS(=O)(=O)c1ccnc(CN)n1 309.3, O-H in O 496.4
Formed: S-O in CS(=O)(=O)O 378.3, C-H in NCc1ncccn1 444.4
ΔH = 805.7 - 822.7 = -17.0 kJ/mol

CC(=O)Oc1cnc(F)nc1 + [H][H] → O=COc1cnc(F)nc1 + C
Broken: C-C in CC(=O)Oc1cnc(F)nc1 401.8, H-H in [H][H] 435.4
Formed: C-H in O=COc1cnc(F)nc1 417.9, C-H in C 438.0
ΔH = 837.2 - 855.9 = -18.7 kJ/mol